Bonds broken and formed, calculated (gas phase, 298.15 K, bond dissociation enthalpies in kJ/mol, machine-learned potential, ±3 kJ/mol)

C=CC(CC(C=C)C1CO1)c1ccc(N)cc1 + water (O) → C=CC(CO)C1CO1 + C=CCc1ccc(N)cc1; broken C-C in C=CC(CC(C=C)C1CO1)c1ccc(N)cc1 285.6, O-H in water (O) 496.4; formed C-O in C=CC(CO)C1CO1 401.1, C-H in C=CCc1ccc(N)cc1 324.1; ΔH 782.0 - 725.2 = 56.8 kJ/mol